Relaxed molecules, calculated positions (Å). Atoms in the order of the SMILES, hydrogens last

**OCC/C=C/C=C/C=C\c1ccco1**

Bonds of each atom but hydrogen, with their lengths:
O1: C2 1.422, H15 0.957
C2: O1 1.422, C3 1.517, H16 1.093, H17 1.093
C3: C2 1.517, C4 1.493, H18 1.093, H19 1.091
C4: C3 1.493, C5 1.342, H20 1.085
C5: C4 1.342, C6 1.445, H21 1.086
C6: C5 1.445, C7 1.351, H22 1.085
C7: C6 1.351, C8 1.442, H23 1.083
C8: C7 1.442, C9 1.350, H24 1.083
C9: C8 1.350, C10 1.444, H25 1.082
C10: C9 1.444, C11 1.367, O14 1.370
C11: C10 1.367, C12 1.428, H26 1.075
C12: C11 1.428, C13 1.356, H27 1.075
C13: C12 1.356, O14 1.356, H28 1.073
O14: C10 1.370, C13 1.356

Double bonds: C4=C5, C6=C7, C8=C9
Aromatic bonds: C10:C11, C10:O14, C11:C12, C12:C13, C13:O14

Angles: O1–C2–C3 108°, C2–C3–C4 113°, C3–C4–C5 124°, C4–C5–C6 124°, C5–C6–C7 124°, C6–C7–C8 123°, C7–C8–C9 127°, C8–C9–C10 127°, C9–C10–C11 136°, C9–C10–O14 115°, C11–C10–O14 109°, C10–C11–C12 107°, C11–C12–C13 106°, C12–C13–O14 111°, C10–O14–C13 107°

28
OCC/C=C/C=C/C=C\c1ccco1
O -4.996 -1.571 2.051
C -4.733 -0.248 1.600
C -3.411 0.188 2.204
C -2.265 -0.651 1.743
C -1.184 -0.170 1.110
C -0.083 -0.995 0.667
C 1.007 -0.515 0.029
C 2.114 -1.351 -0.365
C 3.187 -0.981 -1.096
C 3.415 0.299 -1.725
C 2.634 1.335 -2.155
C 3.511 2.291 -2.751
C 4.759 1.771 -2.648
O 4.723 0.562 -2.035
H -5.817 -1.868 1.658
H -5.526 0.433 1.921
H -4.669 -0.217 0.509
H -3.507 0.123 3.291
H -3.233 1.234 1.950
H -2.336 -1.717 1.935
H -1.112 0.896 0.915
H -0.151 -2.059 0.867
H 1.071 0.548 -0.166
H 2.086 -2.375 -0.012
H 3.979 -1.702 -1.249
H 1.562 1.389 -2.096
H 3.247 3.231 -3.202
H 5.729 2.118 -2.949

**C=CCC[C@@](N)(O)N(C)C**

Bonds of each atom but hydrogen, with their lengths:
C1: C2 1.334, H11 1.081, H12 1.082
C2: C1 1.334, C3 1.498, H13 1.086
C3: C2 1.498, C4 1.531, H14 1.088, H15 1.094
C4: C3 1.531, C5 1.532, H16 1.091, H17 1.088
C5: C4 1.532, N6 1.444, O7 1.420, N8 1.461
N6: C5 1.444, H18 1.013, H19 1.012
O7: C5 1.420, H20 0.965
N8: C5 1.461, C9 1.457, C10 1.458
C9: N8 1.457, H21 1.086, H22 1.089, H23 1.096
C10: N8 1.458, H24 1.089, H25 1.099, H26 1.086

Double bond: C1=C2

Angles: C1–C2–C3 124°, C2–C3–C4 114°, C3–C4–C5 115°, C4–C5–N6 108°, C4–C5–O7 110°, C4–C5–N8 111°, N6–C5–O7 108°, N6–C5–N8 112°, O7–C5–N8 108°, C5–N8–C9 113°, C5–N8–C10 112°, C9–N8–C10 109°

26
C=CCC[C@@](N)(O)N(C)C
C 2.053 2.342 0.115
C 1.025 2.260 -0.731
C -0.369 1.885 -0.331
C -0.906 0.626 -1.018
C -0.201 -0.677 -0.626
N -0.924 -1.775 -1.223
O 1.120 -0.688 -1.148
N -0.109 -0.809 0.826
C -1.400 -0.731 1.497
C 0.562 -2.039 1.231
H 3.039 2.631 -0.221
H 1.925 2.122 1.167
H 1.189 2.475 -1.783
H -0.408 1.765 0.750
H -1.036 2.711 -0.594
H -0.791 0.722 -2.099
H -1.971 0.526 -0.818
H -0.357 -2.613 -1.173
H -1.068 -1.586 -2.207
H 1.597 0.038 -0.728
H -1.870 0.233 1.329
H -1.233 -0.837 2.568
H -2.087 -1.519 1.168
H 0.778 -1.981 2.297
H -0.056 -2.932 1.063
H 1.498 -2.148 0.691